Calculated bonds broken and formed (isolated molecules, 298.15 K, bond dissociation enthalpies in kJ/mol, from a machine-learned potential, ±2 kJ/mol):

O=CC=CC=CC=O + hydrogen sulfide (S) -> O=CC=CS + acrolein (C=CC=O); broken C-C in O=CC=CC=CC=O 497, S-H in hydrogen sulfide (S) 380; formed C-S in O=CC=CS 375, C-H in acrolein (C=CC=O) 468; ΔH 877 - 843 = 34 kJ/mol